Calculated bond dissociation enthalpies (gas phase, 298.15 K, ±1.7 kJ/mol)

CC(Br)CBr

| bond | radicals formed | bond dissociation enthalpy (kJ/mol) |
| --- | --- | --- |
| C-Br | C[CH]CBr + bromine atom, [Br] | 282.2 |
| C-Br | [CH2]C(C)Br + bromine atom, [Br] | 287.8 |
| C-C | methyl radical, [CH3] + Br[CH]CBr | 370.1 |
| C-C | C[CH]Br + [CH2]Br | 372.8 |
| C-H | C[C](Br)CBr + hydrogen atom, [H] | 397.0 |
| C-H | CC(Br)[CH]Br + hydrogen atom, [H] | 408.6 |
| C-H | [CH2]C(Br)CBr + hydrogen atom, [H] | 419.2 |

CN=CCc1ccco1

| bond | radicals formed | bond dissociation enthalpy (kJ/mol) |
| --- | --- | --- |
| C-C | [CH]=NC + [CH2]c1ccco1 | 310.1 |
| C-N | methyl radical, [CH3] + [N]=CCc1ccco1 | 312.0 |
| C-H | CN=C[CH]c1ccco1 + hydrogen atom, [H] | 323.0 |
| C-H | [CH2]N=CCc1ccco1 + hydrogen atom, [H] | 373.1 |
| C-H | CN=[C]Cc1ccco1 + hydrogen atom, [H] | 409.4 |
| C-C | [CH2]C=NC + [c]1ccco1 | 419.7 |
| C-H | CN=CCc1c[c]co1 + hydrogen atom, [H] | 501.4 |
| C-H | CN=CCc1cc[c]o1 + hydrogen atom, [H] | 501.4 |
| C-H | CN=CCc1[c]cco1 + hydrogen atom, [H] | 501.9 |

CNC(N)=S

| bond | radicals formed | bond dissociation enthalpy (kJ/mol) |
| --- | --- | --- |
| C-N | methyl radical, [CH3] + [NH]C(N)=S | 330.3 |
| C-N | C[NH] + N[C]=S | 381.9 |
| C-N | CN[C]=S + amino radical, [NH2] | 385.1 |
| C-H | [CH2]NC(N)=S + hydrogen atom, [H] | 386.4 |
| N-H | CNC([NH])=S + hydrogen atom, [H] | 403.0 |
| N-H | C[N]C(N)=S + hydrogen atom, [H] | 405.4 |